Calculated geometry (isolated molecules, Å, at the energy minimum)

CN[C@H](CO[C@]12CCCC[C@H]1OCOC2)c1c[nH]cc1[N+](=O)[O-], C15H23N3O5:

46
C15H23N3O5
N -2.0054 -1.4869 -4.4803
C 0.5359 1.0043 1.1982
C 0.4055 2.1142 2.2376
H -1.4638 -0.6471 0.0406
C -2.0655 0.0727 -2.9537
O 1.7406 1.1203 0.4354
H -0.2758 -2.5476 -3.7677
C -0.9549 -0.7686 -2.6448
H -2.2272 -2.0399 -5.2867
O -3.4448 1.8691 -2.7232
C 0.0302 -0.6930 -1.5157
N 1.2174 -1.4777 -1.8254
H 0.2884 0.3566 -1.3461
H 3.7220 0.8363 0.4745
O -1.9574 1.5082 -1.1863
C -0.7614 -0.5247 2.7528
H -1.7413 2.0109 2.3567
H -0.0553 0.5919 4.4672
C -0.8838 1.9591 3.0338
H 1.7316 -1.7992 2.7676
C -2.6932 -0.3891 -4.0896
H 1.7024 -0.5934 -3.6615
H 3.0557 -1.3273 -2.8045
H 2.4067 0.2385 -2.2676
H -3.5537 -0.0118 -4.6088
H -0.6916 -1.4911 3.2569
C 2.1453 -0.7450 -2.6771
C -0.6137 -1.2665 -0.2508
N -2.5187 1.2263 -2.2435
O 2.8379 -0.5649 1.6096
C -0.9571 -1.7295 -3.6235
O 0.3251 -1.4218 0.7967
C -0.8844 0.6185 3.7554
H 3.0256 1.4306 2.0151
H -0.9767 -2.2697 -0.4783
H -0.9866 2.7801 3.7436
C 1.7406 -0.7481 2.4880
H 1.6709 -1.6650 -0.9379
C 0.4264 -0.4062 1.7966
C 2.8836 0.7579 1.1593
H 1.2490 2.1041 2.9306
H -0.2684 1.1448 0.4767
H 1.8742 -0.1361 3.3871
H -1.7985 0.4917 4.3363
H -1.6714 -0.5523 2.1487
H 0.4353 3.0667 1.7082

Rotational constants (GHz): 0.425, 0.189, 0.156

CN[C@H](CO[C@@]12CCCC[C@H]1OCOC2)c1c[nH]cc1[N+](=O)[O-], C15H23N3O5:

46
C15H23N3O5
H 2.7907 2.4323 0.4373
H -0.4440 2.5497 3.8498
C -1.1827 -0.4283 -2.0544
O -1.3186 -3.2523 -1.4709
C 0.1884 1.7617 3.4556
O -0.6004 0.6072 3.3543
H 3.2377 -1.3961 -0.5430
C -0.4301 -1.4995 -2.6227
H 0.9990 -1.5452 -4.3301
H -2.0169 1.5176 -0.2860
C 0.1779 -0.4611 2.8488
H 1.0339 1.5598 4.1316
C -1.3116 -0.7949 0.4067
H -0.4608 -1.3414 2.8136
H -4.6731 0.3082 -0.4344
H 1.0133 -0.6704 3.5288
H 1.1341 -1.9057 0.3730
H -0.9214 -1.8099 0.3208
H -1.1794 1.6872 -2.7019
C 0.7480 -0.1122 1.4781
H 3.2004 0.9364 -1.3274
C 2.4001 0.5958 -0.6700
C 2.8578 -0.6234 0.1252
O 0.6721 2.1973 2.2190
H -3.7805 0.4825 1.0850
N 0.0713 0.2983 -3.7550
C -3.9115 0.8952 0.0780
N -0.4621 -2.8838 -2.2710
H 0.4766 0.9154 -4.4332
C -2.0866 -0.4107 -0.8533
H -1.9816 -0.7521 1.2709
O 0.3605 -3.6282 -2.7937
O -0.2789 0.1612 0.5344
C 0.3344 -1.0254 -3.6662
H -2.8821 -1.1452 -0.9920
H -4.2835 1.9126 0.1779
C 1.9690 1.7359 0.2666
H 2.3576 1.0241 2.2737
H 1.1472 2.2998 -0.1718
C 1.4972 1.2112 1.6142
C 1.7108 -1.1974 0.9691
C -0.8376 0.6735 -2.7931
H 2.1155 -1.7606 1.8127
H 1.5583 0.3081 -1.3008
H 3.6897 -0.3370 0.7739
N -2.6984 0.9101 -0.7281

Rotational constants (GHz): 0.381, 0.215, 0.189